Calculated conformers (gas phase, atoms numbered as in the SMILES, hydrogens last, machine-learned potential, ±0.4 kJ/mol):

NCC[P@@H]c1ccc(C(F)(F)F)cc1:

conformer: shape | energy above the lowest (kJ/mol)
- 1: H15-N1-C2-C3 -66°; N1-C2-C3-P4 -60°; C2-C3-P4-C5 -45°; C3-P4-C5-C6 -88°; C7-C8-C9-F10 -150° | 0.00
- 2: H15-N1-C2-C3 57°; N1-C2-C3-P4 179°; C2-C3-P4-C5 -54°; C3-P4-C5-C6 106°; C7-C8-C9-F10 90° | 1.84
- 3: H15-N1-C2-C3 -62°; N1-C2-C3-P4 179°; C2-C3-P4-C5 -54°; C3-P4-C5-C6 107°; C7-C8-C9-F10 30° | 1.88
- 4: H15-N1-C2-C3 175°; N1-C2-C3-P4 -178°; C2-C3-P4-C5 -54°; C3-P4-C5-C6 109°; C7-C8-C9-F10 152° | 2.62
- 5: H15-N1-C2-C3 176°; N1-C2-C3-P4 -178°; C2-C3-P4-C5 -54°; C3-P4-C5-C6 109°; C7-C8-C9-F10 89° | 2.66

NCC[P@@H]c1ccco1:

- 1: H10-N1-C2-C3 60°; N1-C2-C3-P4 -179°; C2-C3-P4-C5 74°; C3-P4-C5-C6 -129° | 0.00
- 2: H10-N1-C2-C3 66°; N1-C2-C3-P4 178°; C2-C3-P4-C5 75°; C3-P4-C5-C6 -131° | 0.47
- 3: H10-N1-C2-C3 57°; N1-C2-C3-P4 -64°; C2-C3-P4-C5 -173°; C3-P4-C5-C6 -129° | 2.41
- 4: H10-N1-C2-C3 -177°; N1-C2-C3-P4 53°; C2-C3-P4-C5 61°; C3-P4-C5-C6 -128° | 2.69

NCP:

- 1: H4-N1-C2-P3 -57°; N1-C2-P3-H8 47° | 0.00
- 2: H4-N1-C2-P3 -176°; N1-C2-P3-H8 52° | 1.01
- 3: H4-N1-C2-P3 -61°; N1-C2-P3-H8 171° | 2.79
- 4: H4-N1-C2-P3 63°; N1-C2-P3-H8 175° | 4.03

NC[P@@H][C@H]1CO1:

- 1: H7-N1-C2-P3 54°; N1-C2-P3-C4 -62°; C2-P3-C4-C5 -51°; hydrogen bond N1-H···O6 2.18 Å | 0.00
- 2: H7-N1-C2-P3 -177°; N1-C2-P3-C4 -66°; C2-P3-C4-C5 -49°; hydrogen bond N1-H···O6 2.18 Å | 0.93
- 3: H7-N1-C2-P3 -54°; N1-C2-P3-C4 76°; C2-P3-C4-C5 -144° | 2.51
- 4: H7-N1-C2-P3 -68°; N1-C2-P3-C4 -53°; C2-P3-C4-C5 -159° | 3.06
- 5: H7-N1-C2-P3 -170°; N1-C2-P3-C4 -47°; C2-P3-C4-C5 -138° | 4.71

NC[P@@H]C=O:

- 1: H6-N1-C2-P3 -172°; N1-C2-P3-C4 -54°; C2-P3-C4-O5 -26° | 0.00
- 2: H6-N1-C2-P3 -178°; N1-C2-P3-C4 -46°; C2-P3-C4-O5 141° | 7.00
- 3: H6-N1-C2-P3 61°; N1-C2-P3-C4 -172°; C2-P3-C4-O5 -33° | 8.05
- 4: H6-N1-C2-P3 176°; N1-C2-P3-C4 -172°; C2-P3-C4-O5 -29° | 8.68
- 5: H6-N1-C2-P3 -176°; N1-C2-P3-C4 79°; C2-P3-C4-O5 149° | 9.77

NC[P@@H]CC1CCC1:

- 1: H9-N1-C2-P3 -179°; N1-C2-P3-C4 -45°; C2-P3-C4-C5 -83°; P3-C4-C5-C6 177° | 0.00
- 2: H9-N1-C2-P3 63°; N1-C2-P3-C4 -175°; C2-P3-C4-C5 48°; P3-C4-C5-C6 62° | 3.44
- 3: H9-N1-C2-P3 62°; N1-C2-P3-C4 -173°; C2-P3-C4-C5 168°; P3-C4-C5-C6 -176° | 3.78
- 4: H9-N1-C2-P3 -58°; N1-C2-P3-C4 -170°; C2-P3-C4-C5 -79°; P3-C4-C5-C6 -169° | 4.82
- 5: H9-N1-C2-P3 63°; N1-C2-P3-C4 78°; C2-P3-C4-C5 69°; P3-C4-C5-C6 76° | 6.26